Electron affinities of radicals, calculated (isolated molecules, 298.15 K, ±1.9 kJ/mol):

radical           anion              electron affinity (kJ/mol)
C#C[CH]C(=O)NCBr  C#C[CH-]C(=O)NCBr  236
[C]#CCC(=O)NCBr   [C-]#CCC(=O)NCBr   358